**Conformers of C#CCC(=C)CO/C=C/P(C)C, calculated (isolated molecules, atoms numbered as in the SMILES, hydrogens last, from a machine-learned potential, ±0.004 eV)**

conformer: shape | ΔE (eV)
1: C2-C3-C4-C5 0°; C3-C4-C6-O7 -56°; C4-C6-O7-C8 178°; C6-O7-C8-C9 1°; C8-C9-P10-C11 -130° | 0.000
2: C2-C3-C4-C5 120°; C3-C4-C6-O7 -55°; C4-C6-O7-C8 176°; C6-O7-C8-C9 2°; C8-C9-P10-C11 -131° | 0.005
3: C2-C3-C4-C5 -114°; C3-C4-C6-O7 -169°; C4-C6-O7-C8 80°; C6-O7-C8-C9 -4°; C8-C9-P10-C11 130° | 0.017